# Calculated conformers (isolated molecules, atoms numbered as in the SMILES, hydrogens last, ±0.004 eV)

## COC(=O)/C=C/[C@@H](C=O)C(N)=O

{"conformer": "1", "shape": "C1-O2-C3-O4 0°; O2-C3-C5-C6 -179°; C5-C6-C7-C8 119°; C6-C7-C8-O9 85°; C6-C7-C10-N11 -80°; hydrogen bond N11-H···O9 2.03 Å", "relative_energy_ev": 0.000}
{"conformer": "2", "shape": "C1-O2-C3-O4 1°; O2-C3-C5-C6 172°; C5-C6-C7-C8 131°; C6-C7-C8-O9 -8°; C6-C7-C10-N11 2°", "relative_energy_ev": 0.008}
{"conformer": "3", "shape": "C1-O2-C3-O4 0°; O2-C3-C5-C6 178°; C5-C6-C7-C8 -20°; C6-C7-C8-O9 106°; C6-C7-C10-N11 -101°; hydrogen bond N11-H···O9 1.98 Å", "relative_energy_ev": 0.016}
{"conformer": "4", "shape": "C1-O2-C3-O4 1°; O2-C3-C5-C6 2°; C5-C6-C7-C8 103°; C6-C7-C8-O9 -175°; C6-C7-C10-N11 178°; hydrogen bond N11-H···O9 2.16 Å", "relative_energy_ev": 0.023}
{"conformer": "5", "shape": "C1-O2-C3-O4 1°; O2-C3-C5-C6 0°; C5-C6-C7-C8 116°; C6-C7-C8-O9 90°; C6-C7-C10-N11 -82°; hydrogen bond N11-H···O9 2.02 Å", "relative_energy_ev": 0.024}

## COC(=O)/C=C\[C@@H](C=O)C1CC1

{"conformer": "1", "shape": "C1-O2-C3-O4 0°; O2-C3-C5-C6 172°; C5-C6-C7-C8 83°; C6-C7-C8-O9 118°; C6-C7-C10-C11 149°", "relative_energy_ev": 0.000}
{"conformer": "2", "shape": "C1-O2-C3-O4 0°; O2-C3-C5-C6 169°; C5-C6-C7-C8 86°; C6-C7-C8-O9 116°; C6-C7-C10-C11 148°", "relative_energy_ev": 0.000}
{"conformer": "3", "shape": "C1-O2-C3-O4 0°; O2-C3-C5-C6 -175°; C5-C6-C7-C8 147°; C6-C7-C8-O9 2°; C6-C7-C10-C11 37°", "relative_energy_ev": 0.040}
{"conformer": "4", "shape": "C1-O2-C3-O4 0°; O2-C3-C5-C6 -172°; C5-C6-C7-C8 151°; C6-C7-C8-O9 24°; C6-C7-C10-C11 -71°", "relative_energy_ev": 0.057}
{"conformer": "5", "shape": "C1-O2-C3-O4 1°; O2-C3-C5-C6 7°; C5-C6-C7-C8 135°; C6-C7-C8-O9 3°; C6-C7-C10-C11 154°", "relative_energy_ev": 0.083}

## COC(=O)/C=C\[C@@H](C=O)CN

{"conformer": "1", "shape": "C1-O2-C3-O4 0°; O2-C3-C5-C6 168°; C5-C6-C7-C8 84°; C6-C7-C8-O9 118°; C6-C7-C10-N11 174°", "relative_energy_ev": 0.000}
{"conformer": "2", "shape": "C1-O2-C3-O4 0°; O2-C3-C5-C6 -174°; C5-C6-C7-C8 160°; C6-C7-C8-O9 -4°; C6-C7-C10-N11 162°", "relative_energy_ev": 0.010}
{"conformer": "3", "shape": "C1-O2-C3-O4 0°; O2-C3-C5-C6 -171°; C5-C6-C7-C8 144°; C6-C7-C8-O9 12°; C6-C7-C10-N11 64°", "relative_energy_ev": 0.015}
{"conformer": "4", "shape": "C1-O2-C3-O4 0°; O2-C3-C5-C6 169°; C5-C6-C7-C8 86°; C6-C7-C8-O9 118°; C6-C7-C10-N11 175°", "relative_energy_ev": 0.015}
{"conformer": "5", "shape": "C1-O2-C3-O4 0°; O2-C3-C5-C6 171°; C5-C6-C7-C8 81°; C6-C7-C8-O9 119°; C6-C7-C10-N11 57°", "relative_energy_ev": 0.024}

## COC(=O)/C=C/[C@@H](C=O)N(C)C

{"conformer": "1", "shape": "C1-O2-C3-O4 0°; O2-C3-C5-C6 3°; C5-C6-C7-C8 109°; C6-C7-C8-O9 -104°; C6-C7-N10-C11 59°", "relative_energy_ev": 0.000}
{"conformer": "2", "shape": "C1-O2-C3-O4 -1°; O2-C3-C5-C6 -3°; C5-C6-C7-C8 136°; C6-C7-C8-O9 -10°; C6-C7-N10-C11 -54°", "relative_energy_ev": 0.009}
{"conformer": "3", "shape": "C1-O2-C3-O4 0°; O2-C3-C5-C6 180°; C5-C6-C7-C8 97°; C6-C7-C8-O9 112°; C6-C7-N10-C11 179°", "relative_energy_ev": 0.039}
{"conformer": "4", "shape": "C1-O2-C3-O4 0°; O2-C3-C5-C6 -179°; C5-C6-C7-C8 -146°; C6-C7-C8-O9 139°; C6-C7-N10-C11 -73°", "relative_energy_ev": 0.044}
{"conformer": "5", "shape": "C1-O2-C3-O4 0°; O2-C3-C5-C6 180°; C5-C6-C7-C8 -20°; C6-C7-C8-O9 -22°; C6-C7-N10-C11 -59°", "relative_energy_ev": 0.058}

## COC(=O)/C=C/[C@@H](C=O)OC(C)=O

{"conformer": "1", "shape": "C1-O2-C3-O4 0°; O2-C3-C5-C6 -3°; C5-C6-C7-C8 -123°; C6-C7-C8-O9 -69°; C6-C7-O10-C11 173°", "relative_energy_ev": 0.000}
{"conformer": "2", "shape": "C1-O2-C3-O4 0°; O2-C3-C5-C6 -2°; C5-C6-C7-C8 -122°; C6-C7-C8-O9 121°; C6-C7-O10-C11 164°", "relative_energy_ev": 0.014}
{"conformer": "3", "shape": "C1-O2-C3-O4 0°; O2-C3-C5-C6 0°; C5-C6-C7-C8 101°; C6-C7-C8-O9 111°; C6-C7-O10-C11 169°", "relative_energy_ev": 0.020}
{"conformer": "4", "shape": "C1-O2-C3-O4 0°; O2-C3-C5-C6 180°; C5-C6-C7-C8 -126°; C6-C7-C8-O9 -50°; C6-C7-O10-C11 98°", "relative_energy_ev": 0.024}
{"conformer": "5", "shape": "C1-O2-C3-O4 0°; O2-C3-C5-C6 179°; C5-C6-C7-C8 -11°; C6-C7-C8-O9 113°; C6-C7-O10-C11 165°", "relative_energy_ev": 0.052}

## COC(=O)/C=C\[C@@H](C=O)OC(C)=O

{"conformer": "1", "shape": "C1-O2-C3-O4 1°; O2-C3-C5-C6 169°; C5-C6-C7-C8 83°; C6-C7-C8-O9 112°; C6-C7-O10-C11 169°", "relative_energy_ev": 0.000}
{"conformer": "2", "shape": "C1-O2-C3-O4 1°; O2-C3-C5-C6 166°; C5-C6-C7-C8 84°; C6-C7-C8-O9 121°; C6-C7-O10-C11 83°", "relative_energy_ev": 0.070}
{"conformer": "3", "shape": "C1-O2-C3-O4 -1°; O2-C3-C5-C6 -10°; C5-C6-C7-C8 83°; C6-C7-C8-O9 116°; C6-C7-O10-C11 167°", "relative_energy_ev": 0.074}
{"conformer": "4", "shape": "C1-O2-C3-O4 0°; O2-C3-C5-C6 180°; C5-C6-C7-C8 173°; C6-C7-C8-O9 -24°; C6-C7-O10-C11 148°", "relative_energy_ev": 0.089}